# Proton affinities of O=C1CCC(Cl)CC1[N+](=O)[O-] (calculated, isolated molecules, 298.15 K, ±2 kJ/mol)

| ion formed | atom | proton affinity (kJ/mol) |
| --- | --- | --- |
| O=[N+]([O-])C1CC(Cl)CCC1=[OH+] | O | 773.0 |